Electron affinities of radicals, computed (isolated molecules, 298.15 K, machine-learned potential, ±2 kJ/mol)

radical                                 anion                                    electron affinity (kJ/mol)
[CH2]C(=O)C(=O)CC1CO1                   [CH2-]C(=O)C(=O)CC1CO1                   245.0
CC(=O)C(=O)[CH]C1CO1                    CC(=O)C(=O)[CH-]C1CO1                    241.3
[CH2]C(=O)C(=O)CCCl                     [CH2-]C(=O)C(=O)CCCl                     248.9
[CH2]C(=O)C(=O)CCF                      [CH2-]C(=O)C(=O)CCF                      243.7
CC(=O)C(=O)[CH]CF                       CC(=O)C(=O)[CH-]CF                       252.3
[CH2]C(=O)C(=O)CCO                      [CH2-]C(=O)C(=O)CCO                      270.6
CC(=O)C(=O)[CH]CO                       CC(=O)C(=O)[CH-]CO                       253.6
[CH2]C(=O)C(=O)Cc1ccc(Cl)cc1            [CH2-]C(=O)C(=O)Cc1ccc(Cl)cc1            254.3
CC(=O)C(=O)[CH]c1ccc(Cl)cc1             CC(=O)C(=O)[CH-]c1ccc(Cl)cc1             257.2
[CH2]C(=O)C(=O)Cc1ccc([N+](=O)[O-])cc1  [CH2-]C(=O)C(=O)Cc1ccc([N+](=O)[O-])cc1  274.6
CC(=O)C(=O)[CH]c1ccc([N+](=O)[O-])cc1   CC(=O)C(=O)[CH-]c1ccc([N+](=O)[O-])cc1   304.5